Isomers, computed (isolated molecules, 298.15 K, ±1.2 kJ/mol):

C12H12N10O2

| isomer | relative enthalpy (kJ/mol) |
| --- | --- |
| CNc1nnc(C(=O)Nc2nc(C)cnc2/C=N/O)c2[nH]nnc12 | 0.0 |
| CNc1nnc(C(=O)Nc2nc(C)cnc2/C=N\O)c2[nH]nnc12 | 17.3 |

C13H19ClF2N2O3S

| isomer | relative enthalpy (kJ/mol) |
| --- | --- |
| O=C(O[C@H]1CCC[C@H](O)C1)[C@@]12N[C@](Cl)(C(F)F)N[C@@H]1CCS2 | 0.0 |
| O=C(O[C@H]1CCC[C@@H](O)C1)[C@]12N[C@](Cl)(C(F)F)N[C@H]1CCS2 | 2.4 |
| O=C(O[C@H]1CCC[C@H](O)C1)[C@]12N[C@@](Cl)(C(F)F)N[C@H]1CCS2 | 20.6 |
| O=C(O[C@H]1CCC[C@H](O)C1)[C@]12N[C@@](Cl)(C(F)F)N[C@@H]1CCS2 | 77.6 |

C10H11NO4S

| isomer | relative enthalpy (kJ/mol) |
| --- | --- |
| CS(=O)(=O)c1cccc(/C=C/C[N+](=O)[O-])c1 | 0.0 |
| CS(=O)(=O)c1cccc(/C=C\C[N+](=O)[O-])c1 | 5.3 |

C4H7NO3

| isomer | relative enthalpy (kJ/mol) |
| --- | --- |
| CO/C=N/CC(=O)O | 0.0 |
| CO/C=N\CC(=O)O | 9.0 |